Enthalpies of isomers of C9H10N2O3 (calculated, isolated molecules, 298.15 K, machine-learned potential, ±1 kJ/mol)

isomer: ΔH relative to the lowest isomer listed (kJ/mol)
O=C(O)[C@@H](Nc1ccncc1)[C@H]1CO1: 0
O=C(O)[C@@H](Nc1ccncc1)[C@@H]1CO1: 3